**Computed proton affinities (isolated molecules, 298.15 K, ±0.6 kcal/mol)**

CS(=O)(=O)C1CCCC([N+](=O)[O-])N1

ion formed	atom	proton affinity (kcal/mol)
CS(=O)(=O)C1CCCC([N+](=O)[O-])[NH2+]1	N	206.9

COC(=O)CBc1ccc(C(F)(F)F)cc1

ion formed	atom	proton affinity (kcal/mol)
COC(=[OH+])CBc1ccc(C(F)(F)F)cc1	O	201.1